Bonds broken and formed (calculated, gas phase, 298.15 K, bond dissociation enthalpies in kJ/mol, ±3 kJ/mol)

CSC(O)CC(=O)CCc1ccccc1 + F (hydrogen fluoride) -> FCCc1ccccc1 + CSC(O)CC=O: ΔH 80 kJ/mol
  broken: C-C in CSC(O)CC(=O)CCc1ccccc1 361, F-H in F (hydrogen fluoride) 570
  formed: C-F in FCCc1ccccc1 475, C-H in CSC(O)CC=O 376